A relaxed molecule: computed positions (Å); atoms in the order of the SMILES, hydrogens last

COC(=O)[C@H]1C=C1[S@@](C)=O:

Angles: C1–O2–C3 115°, O2–C3–O4 124°, O2–C3–C5 111°, O4–C3–C5 125°, C3–C5–C6 118°, C3–C5–C7 118°, C6–C5–C7 51°, C5–C6–C7 65°, C5–C7–C6 65°, C5–C7–S8 144°, C6–C7–S8 151°, C7–S8–C9 94°, C7–S8–O10 107°, C9–S8–O10 107°

atom,x (Å),y (Å),z (Å)
C1,-0.385,3.116,-0.071
O2,-1.000,1.872,-0.422
C3,-0.140,0.867,-0.635
O4,1.059,0.977,-0.547
C5,-0.857,-0.392,-0.984
C6,-0.154,-1.373,-1.893
C7,-0.180,-1.699,-0.645
S8,0.179,-2.825,0.661
C9,1.138,-1.635,1.604
O10,-1.076,-3.051,1.403
H11,-1.202,3.808,0.093
H12,0.255,3.461,-0.880
H13,0.211,3.002,0.830
H14,-1.938,-0.330,-0.983
H15,0.144,-1.542,-2.909
H16,1.979,-1.290,1.006
H17,1.478,-2.156,2.496
H18,0.486,-0.808,1.872